Computed tautomeric equilibria (isolated molecules, 298.15 K, ±0.4 to 1 kcal/mol):

tautomer A: tautomer B; ΔH (A to B) (kcal/mol); ΔG (A to B) (kcal/mol)
- C=C(O)N=c1cc[nH]cc1C(=O)OCCn1cc(S(N)(=O)=O)nn1: CC(=O)Nc1ccncc1C(=O)OCCn1cc(S(N)(=O)=O)nn1; -36.3; -37.0
- CC(=O)N=C1C=CN=CC1C(=O)OCCn1cc(S(N)(=O)=O)nn1: CC(=O)Nc1ccncc1C(=O)OCCn1cc(S(N)(=O)=O)nn1; -34.3; -34.8
- C=C(O)Nc1ccns1: CC(=O)Nc1ccns1; -25.6; -25.6
- C=C(O)N=C1CC=NS1: CC(=O)Nc1ccns1; -36.2; -36.5
- C=C(O)N=c1cc[nH]s1: CC(=O)Nc1ccns1; -36.7; -37.3
- CC(=O)N=c1cc[nH]s1: CC(=O)Nc1ccns1; -7.8; -8.5
- C=C(O)Nc1ccoc1S(=O)(=O)Cc1nnno1: CC(=O)Nc1ccoc1S(=O)(=O)Cc1nnno1; -25.5; -25.7
- CC(O)=Nc1ccoc1S(=O)(=O)Cc1nnno1: CC(=O)Nc1ccoc1S(=O)(=O)Cc1nnno1; -12.5; -13.1
- C=C(O)Nc1ccsn1: CC(=O)Nc1ccsn1; -22.8; -23.5
- CC(=O)N=c1ccs[nH]1: CC(=O)Nc1ccsn1; -14.0; -14.5
- CC(O)=Nc1ccsn1: CC(=O)Nc1ccsn1; -6.0; -7.0
- C=C(O)N=c1ccs[nH]1: CC(=O)Nc1ccsn1; -39.1; -40.0
- C=C(O)Nc1cn(C(=O)c2cc(F)ccc2Sc2nnno2)nn1: CC(=O)Nc1cn(C(=O)c2cc(F)ccc2Sc2nnno2)nn1; -25.9; -26.4
- CC(O)=Nc1cn(C(=O)c2cc(F)ccc2Sc2nnno2)nn1: CC(=O)Nc1cn(C(=O)c2cc(F)ccc2Sc2nnno2)nn1; -7.3; -8.2
- CC(=O)N=c1cn[nH][nH]1: CC(=O)Nc1cn[nH]n1; -22.2; -22.8
- CC(O)=Nc1cnn[nH]1: CC(=O)Nc1cn[nH]n1; -14.6; -15.4
- CC(O)=Nc1c[nH]nn1: CC(=O)Nc1cn[nH]n1; -8.4; -9.5
- CC(=O)Nc1c[nH]nn1: CC(=O)Nc1cn[nH]n1; -1.8; -2.0
- CC(O)=Nc1cnc(C#N)cc1C: CC(=O)Nc1cnc(C#N)cc1C; -7.7; -7.9
- C=C(O)Nc1cnc(C#N)cc1C: CC(=O)Nc1cnc(C#N)cc1C; -22.9; -23.5
- C=C(O)N=C1C=NC(=C(O)c2cccc3[nH]cnc23)C=C1F: CC(=O)Nc1cnc(C(=O)c2cccc3[nH]cnc23)cc1F; -41.8; -43.1
- C=C(O)Nc1cnc(C(=O)c2cccc3[nH]cnc23)cc1F: CC(=O)Nc1cnc(C(=O)c2cccc3[nH]cnc23)cc1F; -25.1; -25.8
- C=C(O)Nc1cnc(C(=O)c2cccc3nc[nH]c23)cc1F: CC(=O)Nc1cnc(C(=O)c2cccc3[nH]cnc23)cc1F; -18.0; -19.1
- CC(=O)Nc1cnc(C(=O)c2cccc3nc[nH]c23)cc1F: CC(=O)Nc1cnc(C(=O)c2cccc3[nH]cnc23)cc1F; 6.0; 5.6
- CC(O)=Nc1cnc(COc2ccccc2)o1: CC(=O)Nc1cnc(COc2ccccc2)o1; -6.7; -7.6
- C=C(O)Nc1cnc(COc2ccccc2)o1: CC(=O)Nc1cnc(COc2ccccc2)o1; -23.9; -24.2
- CC(=O)N=c1cnc(OC2CCCCN2)n[nH]1: CC(=O)Nc1cnc(OC2CCCCN2)nn1; -10.4; -10.9
- C=C(O)N=c1cnc(OC2CCCCN2)n[nH]1: CC(=O)Nc1cnc(OC2CCCCN2)nn1; -35.9; -36.3
- CC(O)=Nc1cnc(OC2CCCCN2)nn1: CC(=O)Nc1cnc(OC2CCCCN2)nn1; -5.4; -6.4
- C=C(O)Nc1cnc(OC2CCCCN2)nn1: CC(=O)Nc1cnc(OC2CCCCN2)nn1; -25.5; -26.0
- C=C(O)N=c1cn[nH]c(C(C)C)c1: CC(=O)Nc1cnnc(C(C)C)c1; -27.6; -28.5
- C=C(O)NC1=CNNC(C(=C)C)=C1: CC(=O)Nc1cnnc(C(C)C)c1; -55.3; -55.9
- CC(O)=Nc1cnnc(C(C)C)c1: CC(=O)Nc1cnnc(C(C)C)c1; -10.3; -10.9
- CC(=O)NC1=CC(=C(C)C)NN=C1: CC(=O)Nc1cnnc(C(C)C)c1; -16.1; -14.7
- CC(O)=Nc1cnnc(C)c1: CC(=O)Nc1cnnc(C)c1; -11.7; -12.2
- C=C(O)NC1=CC(=C)NN=C1: CC(=O)Nc1cnnc(C)c1; -40.0; -41.0
- C=C1C=C(NC(C)=O)C=NN1: CC(=O)Nc1cnnc(C)c1; -16.4; -16.7
- C=C(O)N=c1cn[nH]c(C)c1: CC(=O)Nc1cnnc(C)c1; -27.1; -28.4